# Proton affinities (computed, gas phase, 298.15 K, ±0.5 kcal/mol)

## COC(=O)c1cc(-c2ccccc2)no1

| ion formed | atom | proton affinity (kcal/mol) |
| --- | --- | --- |
| COC(=O)c1cc(-c2ccccc2)[nH+]o1 | N | 209.9 |
| COC(=[OH+])c1cc(-c2ccccc2)no1 | O | 197.8 |
| C[OH+]C(=O)c1cc(-c2ccccc2)no1 | O | 177.9 |

## COC(=O)COC=CCC(=O)O

| ion formed | atom | proton affinity (kcal/mol) |
| --- | --- | --- |
| COC(=O)COC=CCC(O)=[OH+] | O | 217.1 |
| COC(=[OH+])COC=CCC(=O)O | O | 217.0 |

## CC(c1nn[nH]c1Cl)C1CCCCS1

| ion formed | atom | proton affinity (kcal/mol) |
| --- | --- | --- |
| CC(c1[nH+]n[nH]c1Cl)C1CCCCS1 | N | 224.6 |
| CC(c1nn[nH]c1Cl)C1CCCC[SH+]1 | S | 215.5 |
| CC(c1n[nH+][nH]c1Cl)C1CCCCS1 | N | 207.7 |

## CC(C)COC(=O)NC[N+](=O)[O-]

| ion formed | atom | proton affinity (kcal/mol) |
| --- | --- | --- |
| CC(C)COC(=[OH+])NC[N+](=O)[O-] | O | 200.6 |

## COB(O)c1nnno1

| ion formed | atom | proton affinity (kcal/mol) |
| --- | --- | --- |
| COB(O)c1[nH+]nno1 | N | 201.9 |
| COB(O)c1n[nH+]no1 | N | 190.5 |
| COB(O)c1nn[nH+]o1 | N | 179.6 |
| C[OH+]B(O)c1nnno1 | O | 176.6 |
| COB([OH2+])c1nnno1 | O | 170.8 |

## O=S1(=O)CCC=C1Br

| ion formed | atom | proton affinity (kcal/mol) |
| --- | --- | --- |
| O=S1(=[OH+])CCC=C1Br | O | 192.4 |

## CCn1nnc(Br)n1

| ion formed | atom | proton affinity (kcal/mol) |
| --- | --- | --- |
| CCn1n[nH+]c(Br)n1 | N | 206.2 |
| CCn1nnc(Br)[nH+]1 | N | 191.5 |
| CCn1nc(Br)n[nH+]1 | N | 191.3 |

## C=CC1CC(C(C)C)CCC1OC(C)=O

| ion formed | atom | proton affinity (kcal/mol) |
| --- | --- | --- |
| C=CC1CC(C(C)C)CCC1OC(C)=[OH+] | O | 205.9 |
| C=CC1CC(C(C)C)CCC1[OH+]C(C)=O | O | 190.9 |